Deprotonation enthalpies, computed (isolated molecules, 298.15 K, from a machine-learned potential, ±0.5 kcal/mol)

**CSCC(=N)B(O)O**

| ion formed | atom | deprotonation enthalpy (kcal/mol) |
| --- | --- | --- |
| CSCC(=N)B([O-])O | O | 347.6 |

**O=C(C=C[N+](=O)[O-])CO**

| ion formed | atom | deprotonation enthalpy (kcal/mol) |
| --- | --- | --- |
| O=C(C=C[N+](=O)[O-])[CH-]O | C | 330.2 |
| O=C(C=C[N+](=O)[O-])C[O-] | O | 350.8 |

**C=CCc1ccn[nH]1**

| ion formed | atom | deprotonation enthalpy (kcal/mol) |
| --- | --- | --- |
| C=CCc1ccn[n-]1 | N | 352.8 |

**CC(O)(O)S**

| ion formed | atom | deprotonation enthalpy (kcal/mol) |
| --- | --- | --- |
| CC(O)(O)[S-] | S | 338.6 |

**NS(=O)(=O)c1conn1**

| ion formed | atom | deprotonation enthalpy (kcal/mol) |
| --- | --- | --- |
| [NH-]S(=O)(=O)c1conn1 | N | 331.8 |

**CC(=O)CC=O**

| ion formed | atom | deprotonation enthalpy (kcal/mol) |
| --- | --- | --- |
| CC(=O)[CH-]C=O | C | 337.4 |
| [CH2-]C(=O)CC=O | C | 356.7 |

**COCCC(=O)Cl**

| ion formed | atom | deprotonation enthalpy (kcal/mol) |
| --- | --- | --- |
| COC[CH-]C(=O)Cl | C | 344.3 |

**CS(=O)CC(=O)S**

| ion formed | atom | deprotonation enthalpy (kcal/mol) |
| --- | --- | --- |
| CS(=O)CC(=O)[S-] | S | 324.4 |
| CS(=O)[CH-]C(=O)S | C | 341.4 |

**C#CC(C)(O)OC**

| ion formed | atom | deprotonation enthalpy (kcal/mol) |
| --- | --- | --- |
| C#CC(C)([O-])OC | O | 357.3 |
| [C-]#CC(C)(O)OC | C | 369.4 |

**CN(C)CNC[N+](=O)[O-]**

| ion formed | atom | deprotonation enthalpy (kcal/mol) |
| --- | --- | --- |
| CN(C)CN[CH-][N+](=O)[O-] | C | 354.4 |

**NS(=O)(=O)C1CCNC1**

| ion formed | atom | deprotonation enthalpy (kcal/mol) |
| --- | --- | --- |
| [NH-]S(=O)(=O)C1CCNC1 | N | 343.6 |
| NS(=O)(=O)[C-]1CCNC1 | C | 367.9 |